# Bond dissociation enthalpy by substituent, calculated (gas phase, 298.15 K, ±0.5 kcal/mol)

| substituent | molecule | product | bond dissociation enthalpy (kcal/mol) |
| --- | --- | --- | --- |
| ethyl | C#Cc1ccc(CC)o1 | C#Cc1c[c]c(CC)o1 + [H] | 120.0 |
| nitro | C#Cc1ccc([N+](=O)[O-])o1 | C#Cc1c[c]c([N+](=O)[O-])o1 + [H] | 122.3 |
| carboxy | C#Cc1ccc(C(=O)O)o1 | C#Cc1c[c]c(C(=O)O)o1 + [H] | 121.1 |
| methylsulfonyl | C#Cc1ccc(S(C)(=O)=O)o1 | C#Cc1c[c]c(S(C)(=O)=O)o1 + [H] | 121.9 |
| hydroxy | C#Cc1ccc(O)o1 | C#Cc1c[c]c(O)o1 + [H] | 121.9 |
| methylthio | C#Cc1ccc(SC)o1 | C#Cc1c[c]c(SC)o1 + [H] | 120.4 |
| benzyl | C#Cc1ccc(Cc2ccccc2)o1 | C#Cc1c[c]c(Cc2ccccc2)o1 + [H] | 120.6 |
| formyl | C#Cc1ccc(C=O)o1 | C#Cc1c[c]c(C=O)o1 + [H] | 121.2 |
| chloro | C#Cc1ccc(Cl)o1 | C#Cc1c[c]c(Cl)o1 + [H] | 121.4 |
| carbamoyl | C#Cc1ccc(C(N)=O)o1 | C#Cc1c[c]c(C(N)=O)o1 + [H] | 121.5 |
| aminomethyl | C#Cc1ccc(CN)o1 | C#Cc1c[c]c(CN)o1 + [H] | 120.0 |
| phenyl | C#Cc1ccc(-c2ccccc2)o1 | C#Cc1c[c]c(-c2ccccc2)o1 + [H] | 119.7 |

| substituent | molecule | product | bond dissociation enthalpy (kcal/mol) |
| --- | --- | --- | --- |
| methylthio | CSCOC(=S)CC#N | CSC[O] + N#CC[C]=S | 94.6 |
| vinyl | C=CCOC(=S)CC#N | C=CC[O] + N#CC[C]=S | 97.2 |
| tert-butyl | CC(C)(C)COC(=S)CC#N | CC(C)(C)C[O] + N#CC[C]=S | 97.4 |
| chloromethyl | N#CCC(=S)OCCCl | N#CC[C]=S + [O]CCCl | 96.1 |
| ethyl | CCCOC(=S)CC#N | CCC[O] + N#CC[C]=S | 97.8 |
| chloro | N#CCC(=S)OCCl | N#CC[C]=S + [O]CCl | 91.8 |
| H | COC(=S)CC#N | C[O] + N#CC[C]=S | 97.1 |
| fluoro | N#CCC(=S)OCF | N#CC[C]=S + [O]CF | 89.5 |
| oxiranyl | N#CCC(=S)OCC1CO1 | N#CC[C]=S + [O]CC1CO1 | 97.1 |
| hydroxy | N#CCC(=S)OCO | N#CC[C]=S + [O]CO | 95.4 |

| substituent | molecule | product | bond dissociation enthalpy (kcal/mol) |
| --- | --- | --- | --- |
| propargyl | C#CCCOC(C)=S | C#CCCOC([CH2])=S + [H] | 91.4 |
| isopropenyl | C=C(C)COC(C)=S | [CH2]C(=S)OCC(=C)C + [H] | 91.7 |
| trifluoromethyl | CC(=S)OCC(F)(F)F | [CH2]C(=S)OCC(F)(F)F + [H] | 91.4 |
| dimethylphosphino | CC(=S)OCP(C)C | [CH2]C(=S)OCP(C)C + [H] | 91.5 |
| fluoromethyl | CC(=S)OCCF | [CH2]C(=S)OCCF + [H] | 91.6 |
| trifluoromethoxy | CC(=S)OCOC(F)(F)F | [CH2]C(=S)OCOC(F)(F)F + [H] | 90.4 |
| trimethylsilyl | CC(=S)OC[Si](C)(C)C | [CH2]C(=S)OC[Si](C)(C)C + [H] | 91.6 |
| cyclobutyl | CC(=S)OCC1CCC1 | [CH2]C(=S)OCC1CCC1 + [H] | 91.5 |
| H | COC(C)=S | [CH2]C(=S)OC + [H] | 91.6 |
| 2-oxopropyl | CC(=O)CCOC(C)=S | [CH2]C(=S)OCCC(C)=O + [H] | 91.6 |
| methylthio | CSCOC(C)=S | [CH2]C(=S)OCSC + [H] | 90.9 |
| 2-furyl | CC(=S)OCc1ccco1 | [CH2]C(=S)OCc1ccco1 + [H] | 91.6 |